Computed bond dissociation enthalpy by substituent (isolated molecules, 298.15 K, from a machine-learned potential, ±0.5 kcal/mol):

substituent: molecule | product | bond dissociation enthalpy (kcal/mol)
H: O=[N+]([O-])c1ccccn1 | O=[N+]([O-])c1[c]cccn1 + [H] | 115.3
aminomethyl: NCc1cccc([N+](=O)[O-])n1 | NCc1cc[c]c([N+](=O)[O-])n1 + [H] | 115.5
isopropyl: CC(C)c1cccc([N+](=O)[O-])n1 | CC(C)c1cc[c]c([N+](=O)[O-])n1 + [H] | 115.5
ethyl: CCc1cccc([N+](=O)[O-])n1 | CCc1cc[c]c([N+](=O)[O-])n1 + [H] | 115.5
methoxycarbonyl: COC(=O)c1cccc([N+](=O)[O-])n1 | COC(=O)c1cc[c]c([N+](=O)[O-])n1 + [H] | 115.6
tert-butyl: CC(C)(C)c1cccc([N+](=O)[O-])n1 | CC(C)(C)c1cc[c]c([N+](=O)[O-])n1 + [H] | 115.6
benzyl: O=[N+]([O-])c1cccc(Cc2ccccc2)n1 | O=[N+]([O-])c1[c]ccc(Cc2ccccc2)n1 + [H] | 115.6
acetyl: CC(=O)c1cccc([N+](=O)[O-])n1 | CC(=O)c1cc[c]c([N+](=O)[O-])n1 + [H] | 115.7
ethynyl: C#Cc1cccc([N+](=O)[O-])n1 | C#Cc1cc[c]c([N+](=O)[O-])n1 + [H] | 115.7
vinyl: C=Cc1cccc([N+](=O)[O-])n1 | C=Cc1cc[c]c([N+](=O)[O-])n1 + [H] | 115.7
phenyl: O=[N+]([O-])c1cccc(-c2ccccc2)n1 | O=[N+]([O-])c1[c]ccc(-c2ccccc2)n1 + [H] | 115.8
formyl: O=Cc1cccc([N+](=O)[O-])n1 | O=Cc1cc[c]c([N+](=O)[O-])n1 + [H] | 115.8
cyclopropyl: O=[N+]([O-])c1cccc(C2CC2)n1 | O=[N+]([O-])c1[c]ccc(C2CC2)n1 + [H] | 115.8
carbamoyl: NC(=O)c1cccc([N+](=O)[O-])n1 | NC(=O)c1cc[c]c([N+](=O)[O-])n1 + [H] | 116.0
trifluoromethyl: O=[N+]([O-])c1cccc(C(F)(F)F)n1 | O=[N+]([O-])c1[c]ccc(C(F)(F)F)n1 + [H] | 116.0
cyano: N#Cc1cccc([N+](=O)[O-])n1 | N#Cc1cc[c]c([N+](=O)[O-])n1 + [H] | 116.0
methylsulfonyl: CS(=O)(=O)c1cccc([N+](=O)[O-])n1 | CS(=O)(=O)c1cc[c]c([N+](=O)[O-])n1 + [H] | 116.1
methylthio: CSc1cccc([N+](=O)[O-])n1 | CSc1cc[c]c([N+](=O)[O-])n1 + [H] | 116.1
hydroxymethyl: O=[N+]([O-])c1cccc(CO)n1 | O=[N+]([O-])c1[c]ccc(CO)n1 + [H] | 116.2
bromo: O=[N+]([O-])c1cccc(Br)n1 | O=[N+]([O-])c1[c]ccc(Br)n1 + [H] | 116.2
mercapto: O=[N+]([O-])c1cccc(S)n1 | O=[N+]([O-])c1[c]ccc(S)n1 + [H] | 116.2
chloro: O=[N+]([O-])c1cccc(Cl)n1 | O=[N+]([O-])c1[c]ccc(Cl)n1 + [H] | 116.3
acetoxy: CC(=O)Oc1cccc([N+](=O)[O-])n1 | CC(=O)Oc1cc[c]c([N+](=O)[O-])n1 + [H] | 116.3
carboxy: O=C(O)c1cccc([N+](=O)[O-])n1 | O=C(O)c1cc[c]c([N+](=O)[O-])n1 + [H] | 116.4
acetamido: CC(=O)Nc1cccc([N+](=O)[O-])n1 | CC(=O)Nc1cc[c]c([N+](=O)[O-])n1 + [H] | 116.4
nitro: O=[N+]([O-])c1cccc([N+](=O)[O-])n1 | O=[N+]([O-])c1[c]ccc([N+](=O)[O-])n1 + [H] | 116.5
amino: Nc1cccc([N+](=O)[O-])n1 | Nc1cc[c]c([N+](=O)[O-])n1 + [H] | 116.5
dimethylamino: CN(C)c1cccc([N+](=O)[O-])n1 | CN(C)c1cc[c]c([N+](=O)[O-])n1 + [H] | 116.6
methoxy: COc1cccc([N+](=O)[O-])n1 | COc1cc[c]c([N+](=O)[O-])n1 + [H] | 116.6
fluoro: O=[N+]([O-])c1cccc(F)n1 | O=[N+]([O-])c1[c]ccc(F)n1 + [H] | 116.8
hydroxy: O=[N+]([O-])c1cccc(O)n1 | O=[N+]([O-])c1[c]ccc(O)n1 + [H] | 116.8

methoxycarbonyl: COC(=O)C(N)C(=O)NCC(=O)O | COC(=O)[C](N)C(=O)NCC(=O)O + [H] | 72.3
ethynyl: C#CC(N)C(=O)NCC(=O)O | C#C[C](N)C(=O)NCC(=O)O + [H] | 73.2
carboxy: NC(C(=O)O)C(=O)NCC(=O)O | N[C](C(=O)O)C(=O)NCC(=O)O + [H] | 74.9
nitro: NC(C(=O)NCC(=O)O)[N+](=O)[O-] | N[C](C(=O)NCC(=O)O)[N+](=O)[O-] + [H] | 75.3
vinyl: C=CC(N)C(=O)NCC(=O)O | C=C[C](N)C(=O)NCC(=O)O + [H] | 75.6
formyl: NC(C=O)C(=O)NCC(=O)O | N[C](C=O)C(=O)NCC(=O)O + [H] | 75.8
phenyl: NC(C(=O)NCC(=O)O)c1ccccc1 | N[C](C(=O)NCC(=O)O)c1ccccc1 + [H] | 76.2
4-pyridyl: NC(C(=O)NCC(=O)O)c1ccncc1 | N[C](C(=O)NCC(=O)O)c1ccncc1 + [H] | 76.5
methylthio: CSC(N)C(=O)NCC(=O)O | CS[C](N)C(=O)NCC(=O)O + [H] | 77.5
acetyl: CC(=O)C(N)C(=O)NCC(=O)O | CC(=O)[C](N)C(=O)NCC(=O)O + [H] | 78.3
mercapto: NC(S)C(=O)NCC(=O)O | N[C](S)C(=O)NCC(=O)O + [H] | 79.6
carbamoyl: NC(=O)C(N)C(=O)NCC(=O)O | N[C](C(N)=O)C(=O)NCC(=O)O + [H] | 79.7
cyano: N#CC(N)C(=O)NCC(=O)O | N#C[C](N)C(=O)NCC(=O)O + [H] | 80.3
amino: NC(N)C(=O)NCC(=O)O | N[C](N)C(=O)NCC(=O)O + [H] | 80.6
acetamido: CC(=O)NC(N)C(=O)NCC(=O)O | CC(=O)N[C](N)C(=O)NCC(=O)O + [H] | 82.0
methylsulfonyl: CS(=O)(=O)C(N)C(=O)NCC(=O)O | CS(=O)(=O)[C](N)C(=O)NCC(=O)O + [H] | 82.2
dimethylamino: CN(C)C(N)C(=O)NCC(=O)O | CN(C)[C](N)C(=O)NCC(=O)O + [H] | 82.3
trifluoromethyl: NC(C(=O)NCC(=O)O)C(F)(F)F | N[C](C(=O)NCC(=O)O)C(F)(F)F + [H] | 83.3
2-oxopropyl: CC(=O)CC(N)C(=O)NCC(=O)O | CC(=O)C[C](N)C(=O)NCC(=O)O + [H] | 83.5
methoxy: COC(N)C(=O)NCC(=O)O | CO[C](N)C(=O)NCC(=O)O + [H] | 83.9
methyl: CC(N)C(=O)NCC(=O)O | C[C](N)C(=O)NCC(=O)O + [H] | 84.4
hydroxy: NC(O)C(=O)NCC(=O)O | N[C](O)C(=O)NCC(=O)O + [H] | 84.5
chloro: NC(Cl)C(=O)NCC(=O)O | N[C](Cl)C(=O)NCC(=O)O + [H] | 84.9
chloromethyl: NC(CCl)C(=O)NCC(=O)O | N[C](CCl)C(=O)NCC(=O)O + [H] | 85.2
tert-butyl: CC(C)(C)C(N)C(=O)NCC(=O)O | CC(C)(C)[C](N)C(=O)NCC(=O)O + [H] | 85.3
benzyl: NC(Cc1ccccc1)C(=O)NCC(=O)O | N[C](Cc1ccccc1)C(=O)NCC(=O)O + [H] | 85.4
aminomethyl: NCC(N)C(=O)NCC(=O)O | NC[C](N)C(=O)NCC(=O)O + [H] | 85.5
cyclopropyl: NC(C(=O)NCC(=O)O)C1CC1 | N[C](C(=O)NCC(=O)O)C1CC1 + [H] | 85.5
methoxymethyl: COCC(N)C(=O)NCC(=O)O | COC[C](N)C(=O)NCC(=O)O + [H] | 85.6
ethyl: CCC(N)C(=O)NCC(=O)O | CC[C](N)C(=O)NCC(=O)O + [H] | 85.7
isopropyl: CC(C)C(N)C(=O)NCC(=O)O | CC(C)[C](N)C(=O)NCC(=O)O + [H] | 85.8
bromo: NC(Br)C(=O)NCC(=O)O | N[C](Br)C(=O)NCC(=O)O + [H] | 86.3
H: NCC(=O)NCC(=O)O | N[CH]C(=O)NCC(=O)O + [H] | 86.9
hydroxymethyl: NC(CO)C(=O)NCC(=O)O | N[C](CO)C(=O)NCC(=O)O + [H] | 87.2
fluoro: NC(F)C(=O)NCC(=O)O | N[C](F)C(=O)NCC(=O)O + [H] | 87.2
acetoxy: CC(=O)OC(N)C(=O)NCC(=O)O | CC(=O)O[C](N)C(=O)NCC(=O)O + [H] | 93.0

methoxy: COc1ccc(C(C)=O)cc1 | COc1[c]cc(C(C)=O)cc1 + [H] | 112.4
carboxymethyl: CC(=O)c1ccc(CC(=O)O)cc1 | CC(=O)c1c[c]c(CC(=O)O)cc1 + [H] | 112.6
hydroxymethyl: CC(=O)c1ccc(CO)cc1 | CC(=O)c1c[c]c(CO)cc1 + [H] | 112.8
nitroamino: CC(=O)c1ccc(N[N+](=O)[O-])cc1 | CC(=O)c1c[c]c(N[N+](=O)[O-])cc1 + [H] | 113.4
carboxy: CC(=O)c1ccc(C(=O)O)cc1 | CC(=O)c1c[c]c(C(=O)O)cc1 + [H] | 113.9
bromo: CC(=O)c1ccc(Br)cc1 | CC(=O)c1c[c]c(Br)cc1 + [H] | 114.1
chloro: CC(=O)c1ccc(Cl)cc1 | CC(=O)c1c[c]c(Cl)cc1 + [H] | 114.5
fluoro: CC(=O)c1ccc(F)cc1 | CC(=O)c1c[c]c(F)cc1 + [H] | 115.2
nitro: CC(=O)c1ccc([N+](=O)[O-])cc1 | CC(=O)c1c[c]c([N+](=O)[O-])cc1 + [H] | 115.5